## Reaction energies (computed, isolated molecules, 298.15 K, machine-learned potential, ±3 kJ/mol)

reaction,heat of reaction (kJ/mol),Gibbs energy of reaction (kJ/mol)
CC(C)CC(=O)CC(F)(F)F + chlorine (ClCl) -> CC(CCl)CC(=O)CC(F)(F)F + hydrogen chloride (Cl),-123.4,-119.5
CC(C)CC(=O)CC(F)(F)F + methylamine (CN) -> CN=C(CC(C)C)CC(F)(F)F + water (O),-5.7,-0.1
COC(=O)COC(=O)C(N)S + water (O) -> methanol (CO) + NC(S)C(=O)OCC(=O)O,22.0,16.3
COC(=O)COC(=O)C(N)S + methane (C) -> COC(=O)COC(C)=O + NCS,9.4,-3.7